# Computed conformers (gas phase, atoms numbered as in the SMILES, hydrogens last, from a machine-learned potential, ±0.1 kcal/mol)

## O=C(O)CP(=O)(O)O

conformer	shape	ΔE (kcal/mol)
1	O1-C2-O3-H9 0°; O1-C2-C4-P5 -39°; C2-C4-P5-O6 178°; C4-P5-O7-H12 -39°; C4-P5-O8-H13 -140°; hydrogen bond O7-H···O1 1.91 Å	0.00
2	O1-C2-O3-H9 -1°; O1-C2-C4-P5 41°; C2-C4-P5-O6 72°; C4-P5-O7-H12 -123°; C4-P5-O8-H13 46°; hydrogen bond O8-H···O1 1.94 Å	0.24
3	O1-C2-O3-H9 1°; O1-C2-C4-P5 -126°; C2-C4-P5-O6 170°; C4-P5-O7-H12 45°; C4-P5-O8-H13 142°	2.54
4	O1-C2-O3-H9 -2°; O1-C2-C4-P5 131°; C2-C4-P5-O6 -57°; C4-P5-O7-H12 127°; C4-P5-O8-H13 -62°	2.56
5	O1-C2-O3-H9 -173°; O1-C2-C4-P5 141°; C2-C4-P5-O6 48°; C4-P5-O7-H12 105°; C4-P5-O8-H13 -179°; hydrogen bond O3-H···O6 1.86 Å	2.80

## C=C(/C=C/c1ccc(Cl)cc1)CF

conformer	shape	ΔE (kcal/mol)
1	C1-C2-C3-C4 -180°; C3-C4-C5-C6 7°; C1-C2-C12-F13 0°	0.00
2	C1-C2-C3-C4 -35°; C3-C4-C5-C6 166°; C1-C2-C12-F13 -4°	2.44

## COC(=O)n1nnnc1OC

conformer	shape	ΔE (kcal/mol)
1	C1-O2-C3-O4 0°; O2-C3-N5-N6 0°; N8-C9-O10-C11 0°	0.00
2	C1-O2-C3-O4 0°; O2-C3-N5-N6 -180°; N8-C9-O10-C11 0°	0.97

## COC[P@@H]N(C)C

conformer	shape	ΔE (kcal/mol)
1	C1-O2-C3-P4 178°; O2-C3-P4-N5 -59°; C3-P4-N5-C6 70°	0.00
2	C1-O2-C3-P4 -180°; O2-C3-P4-N5 -57°; C3-P4-N5-C6 -97°	0.07
3	C1-O2-C3-P4 179°; O2-C3-P4-N5 72°; C3-P4-N5-C6 -98°	0.27
4	C1-O2-C3-P4 -80°; O2-C3-P4-N5 -56°; C3-P4-N5-C6 68°	0.91
5	C1-O2-C3-P4 -82°; O2-C3-P4-N5 -52°; C3-P4-N5-C6 -93°	1.11